Heats of reaction, computed (gas phase, 298.15 K, machine-learned potential, ±0.04 eV)

reaction	reaction enthalpy (eV)	ΔG (eV)
CP(C)(=O)c1cccc(-c2ccc(F)cc2)c1 + ClCl (chlorine) = CP(C)(=O)c1ccc(Cl)c(-c2ccc(F)cc2)c1 + Cl (hydrogen chloride)	-1.193	-1.166
CP(C)(=O)c1cccc(-c2ccc(F)cc2)c1 + O[N+](=O)[O-] (nitric acid) = CP(C)(=O)c1cc(-c2ccc(F)cc2)ccc1[N+](=O)[O-] + O (water)	-1.176	-1.096